Computed positions (Å), a relaxed molecule. Atoms in no particular order

atom x y z
H1 1.127 2.346 -0.634
H2 1.622 -0.123 -2.338
C3 -1.410 -0.794 2.095
O4 -0.767 -0.126 -1.170
H5 0.040 -2.345 2.052
O6 -2.250 -0.156 1.126
H7 -1.453 -0.205 -0.487
H8 -1.016 -2.296 0.655
H9 2.494 0.214 -0.840
O10 0.279 2.116 -2.514
H11 2.221 2.300 -2.019
H12 -2.710 0.580 1.532
C13 0.637 -0.928 0.582
H14 -0.876 -0.045 2.682
H15 -0.452 1.542 -2.262
C16 -0.432 -1.671 1.337
C17 0.455 -0.274 -0.572
C18 1.550 0.365 -1.364
H19 1.645 -0.956 0.973
C20 1.322 1.857 -1.595
H21 -2.026 -1.400 2.764

Bonds of each atom but hydrogen, with their lengths:
C3: O6 1.432, H14 1.091, C16 1.517, H21 1.093
O4: H7 0.971, C17 1.368
O6: C3 1.432, H12 0.958
O10: H15 0.963, C20 1.414
C13: C16 1.505, C17 1.339, H19 1.082
C16: C3 1.517, H5 1.090, H8 1.094, C13 1.505
C17: O4 1.368, C13 1.339, C18 1.495
C18: H2 1.092, H9 1.090, C17 1.495, C20 1.527
C20: H1 1.096, O10 1.414, H11 1.088, C18 1.527

Double bond: C13=C17

SMILES: OCC/C=C(\O)CCO

Atoms in the order of the SMILES: O6, C3, C16, C13, C17, O4, C18, C20, O10